Calculated geometry (isolated molecules, Å, at the energy minimum)

C=CCc1cccc(Cc2ccco2)c1, C14H14O

Rotational constants (GHz): 1.064, 0.348, 0.302

29
C=CCc1cccc(Cc2ccco2)c1 C14H14O
C -0.27 1.65 -2.06
C -1.18 -1.01 2.09
H -0.04 1.94 -3.08
H 2.73 2.21 -0.67
C -1.44 -2.88 3.20
H -0.47 0.90 2.67
H 2.97 -1.46 -2.51
H 2.22 2.57 -2.29
C 2.18 1.80 -1.52
H 1.36 -0.84 -1.86
C 2.38 -0.64 -2.14
H -2.18 0.85 2.27
H 3.93 0.74 -2.32
C -0.88 0.92 0.57
C -1.89 1.02 -0.39
H -0.59 -1.89 0.19
C 0.43 1.18 0.18
C -1.59 1.39 -1.69
C 2.90 0.58 -2.03
H -1.69 -3.43 4.08
C -1.19 0.48 1.97
C -1.06 -3.24 1.95
H -2.91 0.81 -0.10
O -1.52 -1.52 3.30
C 0.75 1.56 -1.12
H -2.38 1.47 -2.43
H 1.23 1.10 0.92
C -0.89 -2.01 1.22
H -0.92 -4.24 1.59

C=CCc1cccc(SC)c1, C10H12S

Rotational constants (GHz): 1.256, 0.690, 0.458

23
C=CCc1cccc(SC)c1 C10H12S
C 1.03 2.30 2.17
H -0.01 -0.42 0.99
C 1.44 1.52 -0.17
H 1.02 1.15 -2.84
H -0.38 -2.35 2.14
H 2.32 1.04 0.29
H -1.58 -2.25 -2.56
C 0.60 0.47 -0.85
C -0.97 -1.49 -2.08
C 0.49 0.42 -2.24
H 1.81 2.21 -0.92
H 0.44 2.86 2.89
H -1.81 -1.28 2.15
C -0.09 -0.48 -0.08
H -1.98 -3.01 2.49
H -0.20 2.80 0.55
S -1.76 -2.69 0.19
H -0.37 -0.59 -3.92
C -0.29 -0.56 -2.85
H 1.90 1.78 2.54
C -0.87 -1.46 -0.69
C -1.44 -2.27 1.90
C 0.69 2.27 0.89